**Proton affinities of CCOc1cccnc1, calculated (isolated molecules, 298.15 K, machine-learned potential, ±0.5 kcal/mol)**

ion formed: atom; proton affinity (kcal/mol)
CCOc1ccc[nH+]c1: N; 227.1
CC[OH+]c1cccnc1: O; 185.4